# Calculated geometry (isolated molecules, Å, at the energy minimum)

28
C8H13N3O3S
S 2.2895 -2.6054 0.0634
H -2.4106 1.4933 -1.4826
H 0.4967 2.3833 2.9779
H 0.0415 0.6291 -1.9122
O -1.7192 -0.4286 -1.8384
H 0.1615 2.0786 1.2884
C -2.2778 0.5479 -0.9542
C -1.1526 1.2516 2.6249
H 0.2302 -2.4043 -1.6493
H -3.2413 0.1705 -0.6110
C 2.8940 -0.3016 -1.3356
H -0.6822 -1.2448 0.3568
C -0.3344 -0.2798 -0.0520
H -2.2811 -0.3218 1.7591
H 1.3631 -0.2920 1.1414
H 2.5616 0.5080 -2.0086
N -0.0542 1.9485 2.2611
C 1.7288 -1.0814 -0.7325
C -1.9818 0.6952 1.4766
H -2.8862 1.3034 1.4408
C -0.3460 -0.3308 -1.5483
N -1.3224 0.7499 0.1829
N 1.0840 -0.0910 0.1900
H 3.5248 -2.1527 0.3223
O 4.0565 -0.4758 -1.0870
O -1.4958 1.0716 3.7772
C 0.6577 -1.4190 -1.8276
H 1.0960 -1.4021 -2.8236
SMILES: NC(=O)CN1CO[C@@H]2C[C@@](S)(C=O)N[C@H]21

28
C8H13N3O3S
H 1.8129 1.4517 -2.1303
H -1.6193 -0.9612 -2.2408
H 2.5079 0.2122 -1.0890
C -1.3621 -0.7435 -1.2036
H 1.1732 1.4786 1.3300
N 0.2863 -1.6778 0.2408
H -2.9857 -1.3484 0.0997
O 3.2722 2.8621 -0.5931
S -1.2567 -3.0990 2.0221
H 2.2704 2.7842 1.7120
C 1.8065 1.0477 -1.1115
N 0.5057 0.5880 -0.6828
C -1.9940 -1.6837 -0.1974
H -0.3234 -2.7743 2.9261
C -0.6149 1.3894 -1.1360
C 2.3913 2.1211 -0.1984
C -1.1770 -0.4682 1.8718
N 1.8770 2.1424 1.0491
O -1.7378 0.5904 -0.8696
H -2.2224 -0.2630 2.1523
H -0.7048 2.3165 -0.5724
H -2.0572 -2.6955 -0.5966
H 0.7329 -1.2242 -1.7546
C -0.9770 -1.6573 0.9417
C 0.1564 -0.8039 -0.9280
H 1.0434 -1.3742 0.8429
H -0.5434 1.6178 -2.2127
O -0.2603 0.1722 2.3286
SMILES: NC(=O)CN1CO[C@@H]2C[C@](S)(C=O)N[C@@H]21

28
C8H13N3O3S
C 0.6378 0.9294 -3.4059
H 1.5636 -0.4939 -0.5214
C -0.2704 0.4899 -2.2768
H 0.3883 0.5080 -4.3921
H 1.5696 -2.0635 1.3218
N 0.7910 0.6936 3.7402
H 0.9454 1.6706 -1.1608
H 1.5342 0.5500 3.0816
C -0.4883 0.6825 3.3020
O -1.4498 0.9221 4.0064
S -1.9525 1.0493 -2.7501
C 0.5443 -1.6977 1.3202
O 1.5571 1.6948 -3.2510
C -0.6660 0.3602 1.8271
H -1.5597 -0.2635 1.7486
C -0.3123 -1.0758 -2.1581
H 0.6307 -1.5089 -2.4964
H -1.1318 -1.5066 -2.7283
H -1.7202 2.3450 -2.5073
C -0.4449 -1.1545 -0.6543
O -0.1048 -2.2693 0.1335
N 0.5274 -0.2343 1.2232
C 0.5673 -0.1304 -0.2338
H 0.0201 -2.0280 2.2140
H -0.8779 1.2988 1.3142
H 0.9732 0.9892 4.6808
H -1.4455 -0.7929 -0.3947
N 0.1740 1.0359 -0.9827
SMILES: NC(=O)CN1CO[C@@H]2C[C@](S)(C=O)N[C@H]21